**Calculated conformers (isolated molecules, atoms numbered as in the SMILES, hydrogens last, ±0.1 kcal/mol)**

**Nc1cc(Cc2ccccc2)nc([N+](=O)[O-])c1**

conformer: shape | ΔE (kcal/mol)
- 1: H18-N1-C2-C3 161°; C3-C4-C5-C6 1°; C4-C5-C6-C7 -90°; N12-C13-N14-O15 3° | 0.00
- 2: H18-N1-C2-C3 -21°; C3-C4-C5-C6 16°; C4-C5-C6-C7 77°; N12-C13-N14-O15 -9° | 0.09
- 3: H18-N1-C2-C3 -162°; C3-C4-C5-C6 98°; C4-C5-C6-C7 73°; N12-C13-N14-O15 180° | 0.20
- 4: H18-N1-C2-C3 -162°; C3-C4-C5-C6 -92°; C4-C5-C6-C7 -65°; N12-C13-N14-O15 -5° | 0.25
- 5: H18-N1-C2-C3 -162°; C3-C4-C5-C6 81°; C4-C5-C6-C7 -116°; N12-C13-N14-O15 -4° | 0.30

**CO/C=C/CCO**

- 1: C1-O2-C3-C4 0°; C3-C4-C5-C6 -110°; C4-C5-C6-O7 63°; C5-C6-O7-H17 -47° | 0.00
- 2: C1-O2-C3-C4 0°; C3-C4-C5-C6 120°; C4-C5-C6-O7 63°; C5-C6-O7-H17 -177° | 1.36
- 3: C1-O2-C3-C4 1°; C3-C4-C5-C6 111°; C4-C5-C6-O7 60°; C5-C6-O7-H17 -69° | 1.47
- 4: C1-O2-C3-C4 0°; C3-C4-C5-C6 115°; C4-C5-C6-O7 176°; C5-C6-O7-H17 179° | 1.52
- 5: C1-O2-C3-C4 -165°; C3-C4-C5-C6 108°; C4-C5-C6-O7 -62°; C5-C6-O7-H17 49° | 2.03

**CO/C=C\CCO**

- 1: C1-O2-C3-C4 163°; C3-C4-C5-C6 82°; C4-C5-C6-O7 -73°; C5-C6-O7-H17 29° | 0.00
- 2: C1-O2-C3-C4 164°; C3-C4-C5-C6 -5°; C4-C5-C6-O7 69°; C5-C6-O7-H17 -74° | 0.07
- 3: C1-O2-C3-C4 169°; C3-C4-C5-C6 82°; C4-C5-C6-O7 59°; C5-C6-O7-H17 -63° | 0.56
- 4: C1-O2-C3-C4 166°; C3-C4-C5-C6 119°; C4-C5-C6-O7 63°; C5-C6-O7-H17 -176° | 1.09
- 5: C1-O2-C3-C4 170°; C3-C4-C5-C6 -132°; C4-C5-C6-O7 -61°; C5-C6-O7-H17 -63° | 1.19

**OCC(CO)Cc1ccccc1**

- 1: H13-O1-C2-C3 -178°; O1-C2-C3-C4 60°; C2-C3-C4-O5 -74°; C3-C4-O5-H19 50°; C2-C3-C6-C7 -173°; hydrogen bond O5-H···O1 2.00 Å | 0.00
- 2: H13-O1-C2-C3 75°; O1-C2-C3-C4 60°; C2-C3-C4-O5 -71°; C3-C4-O5-H19 52°; C2-C3-C6-C7 -173°; hydrogen bond O5-H···O1 2.06 Å | 0.20
- 3: H13-O1-C2-C3 69°; O1-C2-C3-C4 59°; C2-C3-C4-O5 -68°; C3-C4-O5-H19 52°; C2-C3-C6-C7 172°; hydrogen bond O5-H···O1 2.02 Å | 1.07
- 4: H13-O1-C2-C3 48°; O1-C2-C3-C4 -73°; C2-C3-C4-O5 58°; C3-C4-O5-H19 -174°; C2-C3-C6-C7 -66°; hydrogen bond O1-H···O5 1.98 Å | 1.09
- 5: H13-O1-C2-C3 68°; O1-C2-C3-C4 40°; C2-C3-C4-O5 48°; C3-C4-O5-H19 -74°; C2-C3-C6-C7 54° | 1.17

**O=[N+]([O-])[C@@H]1CC[C@@H](C(F)F)C1**

- 1: O1-N2-C4-C5 64°; C6-C7-C8-F9 177° | 0.00
- 2: O1-N2-C4-C5 54°; C6-C7-C8-F9 65° | 0.00
- 3: O1-N2-C4-C5 53°; C6-C7-C8-F9 178° | 0.88

**C(=C/[C@@H]1CCc2ccccc21)/[C@@H]1CCNN1**

- 1: C1-C2-C3-C4 -114°; C2-C1-C12-C13 -169° | 0.00
- 2: C1-C2-C3-C4 73°; C2-C1-C12-C13 -125° | 0.79
- 3: C1-C2-C3-C4 -131°; C2-C1-C12-C13 -110° | 1.34
- 4: C1-C2-C3-C4 -132°; C2-C1-C12-C13 73° | 2.31